## Geometry, computed (isolated molecules, Å, at the energy minimum)

25
C7H14O3S
H 0.110 -2.367 3.745
H 0.090 0.758 -4.532
H 1.160 -0.198 -1.070
C -0.399 0.138 -2.515
H -1.294 -1.280 3.569
H 0.613 1.886 -3.278
H -0.856 -2.417 2.247
O 0.975 0.327 3.447
H -1.395 0.586 -2.519
H -0.518 -0.916 -2.775
C -0.713 -0.463 -0.042
H 1.492 0.380 -3.534
H -1.268 0.653 1.775
O 1.646 -1.256 1.654
C 0.144 0.215 -1.109
S 0.618 -0.570 2.385
O 0.185 1.576 -0.690
C -0.485 -1.783 3.047
C 0.429 1.545 0.701
H -1.768 -0.350 -0.290
C 0.500 0.833 -3.527
H 1.495 1.404 0.901
C -0.383 0.336 1.227
H -0.483 -1.523 0.050
H 0.107 2.486 1.133
SMILES: CC[C@@H]1C[C@@H](S(C)(=O)=O)CO1

20
C6H12OS
H -1.933 2.246 -0.323
H -0.429 -1.759 -1.550
H -1.983 2.990 1.277
H 0.471 -0.652 -2.620
H 0.664 -1.642 1.282
H 2.210 -0.377 -0.956
H -0.567 1.132 2.182
C 0.864 -0.742 0.700
C 1.431 -1.086 -0.686
S 2.123 -2.756 -0.702
C 0.219 -0.876 -1.586
H 1.556 -0.121 1.266
O -0.423 0.250 -1.024
C -0.604 1.329 1.108
C -0.445 0.011 0.386
C -1.897 2.044 0.745
H -1.303 -0.637 0.607
H 2.551 -2.741 -1.970
H -2.763 1.434 1.001
H 0.257 1.954 0.864
SMILES: CC[C@@H]1C[C@@H](S)CO1